Calculated tautomers (gas phase, 298.15 K, from a machine-learned potential, ±1.9 kJ/mol)

tautomer A         tautomer B         ΔH (A to B) (kJ/mol)  ΔG (A to B) (kJ/mol)  B at equilibrium (%)
C=C(O)c1ccc(C)nn1  CC(=O)c1ccc(C)nn1  -35.1                 -39.2                 >99